# Computed conformers (isolated molecules, atoms numbered as in the SMILES, hydrogens last, ±0.004 eV)

## CCCBNC(C)=O

conformer: shape | relative energy (eV)
- 1: C1-C2-C3-B4 63°; C2-C3-B4-N5 -136°; C3-B4-N5-C6 -178°; B4-N5-C6-C7 0° | 0.000
- 2: C1-C2-C3-B4 177°; C2-C3-B4-N5 124°; C3-B4-N5-C6 -179°; B4-N5-C6-C7 0° | 0.004
- 3: C1-C2-C3-B4 180°; C2-C3-B4-N5 -180°; C3-B4-N5-C6 -180°; B4-N5-C6-C7 0° | 0.025
- 4: C1-C2-C3-B4 -180°; C2-C3-B4-N5 179°; C3-B4-N5-C6 0°; B4-N5-C6-C7 180° | 0.113
- 5: C1-C2-C3-B4 -63°; C2-C3-B4-N5 132°; C3-B4-N5-C6 180°; B4-N5-C6-C7 177° | 0.122

## CCCBc1ccc(N)cc1

- 1: C1-C2-C3-B4 -65°; C2-C3-B4-C5 147°; C3-B4-C5-C6 -3°; C7-C8-N9-H22 -24° | 0.000
- 2: C1-C2-C3-B4 176°; C2-C3-B4-C5 143°; C3-B4-C5-C6 -1°; C7-C8-N9-H22 159° | 0.007
- 3: C1-C2-C3-B4 -180°; C2-C3-B4-C5 -179°; C3-B4-C5-C6 0°; C7-C8-N9-H22 -24° | 0.011
- 4: C1-C2-C3-B4 59°; C2-C3-B4-C5 81°; C3-B4-C5-C6 4°; C7-C8-N9-H22 -159° | 0.053

## CN(C)BCC1CC1

- 1: C1-N2-B4-C5 1°; N2-B4-C5-C6 117°; B4-C5-C6-C7 -157° | 0.000
- 2: C1-N2-B4-C5 -179°; N2-B4-C5-C6 -139°; B4-C5-C6-C7 90° | 0.000
- 3: C1-N2-B4-C5 -179°; N2-B4-C5-C6 169°; B4-C5-C6-C7 85° | 0.001
- 4: C1-N2-B4-C5 -180°; N2-B4-C5-C6 106°; B4-C5-C6-C7 151° | 0.008
- 5: C1-N2-B4-C5 -1°; N2-B4-C5-C6 92°; B4-C5-C6-C7 35° | 0.019

## CN(C)BCCO

- 1: C1-N2-B4-C5 -180°; N2-B4-C5-C6 179°; B4-C5-C6-O7 61°; C5-C6-O7-H19 -61° | 0.000
- 2: C1-N2-B4-C5 -180°; N2-B4-C5-C6 177°; B4-C5-C6-O7 -177°; C5-C6-O7-H19 -55° | 0.012
- 3: C1-N2-B4-C5 180°; N2-B4-C5-C6 138°; B4-C5-C6-O7 -62°; C5-C6-O7-H19 177° | 0.019
- 4: C1-N2-B4-C5 4°; N2-B4-C5-C6 99°; B4-C5-C6-O7 -64°; C5-C6-O7-H19 60° | 0.020
- 5: C1-N2-B4-C5 -179°; N2-B4-C5-C6 98°; B4-C5-C6-O7 178°; C5-C6-O7-H19 -55° | 0.031

## CN(C)BCN(C)C

- 1: C1-N2-B4-C5 1°; N2-B4-C5-N6 26°; B4-C5-N6-C7 -175° | 0.000
- 2: C1-N2-B4-C5 179°; N2-B4-C5-N6 174°; B4-C5-N6-C7 -66° | 0.026
- 3: C1-N2-B4-C5 -2°; N2-B4-C5-N6 112°; B4-C5-N6-C7 -70° | 0.069

## CN(C)BCOC(F)(F)F

- 1: C1-N2-B4-C5 180°; N2-B4-C5-O6 -180°; B4-C5-O6-C7 179°; C5-O6-C7-F8 -180° | 0.000
- 2: C1-N2-B4-C5 2°; N2-B4-C5-O6 -167°; B4-C5-O6-C7 86°; C5-O6-C7-F8 -54° | 0.056
- 3: C1-N2-B4-C5 -178°; N2-B4-C5-O6 -161°; B4-C5-O6-C7 81°; C5-O6-C7-F8 -176° | 0.058